Conformers (computed, gas phase, atoms numbered as in the SMILES, hydrogens last, ±0.4 kJ/mol)

C[S@@](=O)C/C(=N\O)[C@H]1CO1

| conformer | shape | ΔE (kJ/mol) |
| --- | --- | --- |
| 1 | C1-S2-C4-C5 176°; S2-C4-C5-N6 -81°; C5-N6-O7-H16 -179°; C4-C5-C8-C9 -35° | 0.00 |
| 2 | C1-S2-C4-C5 -60°; S2-C4-C5-N6 102°; C5-N6-O7-H16 177°; C4-C5-C8-C9 -145° | 8.10 |
| 3 | C1-S2-C4-C5 -59°; S2-C4-C5-N6 102°; C5-N6-O7-H16 175°; C4-C5-C8-C9 116° | 14.73 |

C[S@@](=O)C/C(=N/O)OC(F)(F)F

| conformer | shape | ΔE (kJ/mol) |
| --- | --- | --- |
| 1 | C1-S2-C4-C5 73°; S2-C4-C5-N6 -105°; C5-N6-O7-H18 178°; C4-C5-O8-C9 86°; C5-O8-C9-F10 -69° | 0.00 |
| 2 | C1-S2-C4-C5 71°; S2-C4-C5-N6 -109°; C5-N6-O7-H18 179°; C4-C5-O8-C9 -120°; C5-O8-C9-F10 134° | 0.40 |
| 3 | C1-S2-C4-C5 -179°; S2-C4-C5-N6 110°; C5-N6-O7-H18 179°; C4-C5-O8-C9 -57°; C5-O8-C9-F10 -165° | 1.82 |
| 4 | C1-S2-C4-C5 -61°; S2-C4-C5-N6 103°; C5-N6-O7-H18 -179°; C4-C5-O8-C9 125°; C5-O8-C9-F10 -14° | 2.07 |
| 5 | C1-S2-C4-C5 -66°; S2-C4-C5-N6 96°; C5-N6-O7-H18 -178°; C4-C5-O8-C9 -43°; C5-O8-C9-F10 -165° | 2.19 |

C[S@@](=O)C/C(=N/O)S(C)(=O)=O

| conformer | shape | ΔE (kJ/mol) |
| --- | --- | --- |
| 1 | C1-S2-C4-C5 -69°; S2-C4-C5-N6 90°; C5-N6-O7-H17 -17°; C4-C5-S8-C9 102°; hydrogen bond O7-H···O11 1.78 Å | 0.00 |
| 2 | C1-S2-C4-C5 -118°; S2-C4-C5-N6 -95°; C5-N6-O7-H17 179°; C4-C5-S8-C9 -119° | 2.39 |
| 3 | C1-S2-C4-C5 -80°; S2-C4-C5-N6 89°; C5-N6-O7-H17 -176°; C4-C5-S8-C9 116° | 2.63 |
| 4 | C1-S2-C4-C5 -59°; S2-C4-C5-N6 -80°; C5-N6-O7-H17 -176°; C4-C5-S8-C9 125° | 10.05 |
| 5 | C1-S2-C4-C5 66°; S2-C4-C5-N6 78°; C5-N6-O7-H17 178°; C4-C5-S8-C9 -126° | 10.33 |

C[S@@](=O)C/C(=N/O)[S@@](C)=O

| conformer | shape | ΔE (kJ/mol) |
| --- | --- | --- |
| 1 | C1-S2-C4-C5 -107°; S2-C4-C5-N6 -97°; C5-N6-O7-H16 178°; C4-C5-S8-C9 -111° | 0.00 |
| 2 | C1-S2-C4-C5 -167°; S2-C4-C5-N6 -71°; C5-N6-O7-H16 177°; C4-C5-S8-C9 -102° | 1.58 |
| 3 | C1-S2-C4-C5 -62°; S2-C4-C5-N6 105°; C5-N6-O7-H16 -22°; C4-C5-S8-C9 109°; hydrogen bond O7-H···O10 1.70 Å | 3.06 |
| 4 | C1-S2-C4-C5 77°; S2-C4-C5-N6 -95°; C5-N6-O7-H16 174°; C4-C5-S8-C9 -105° | 7.60 |
| 5 | C1-S2-C4-C5 163°; S2-C4-C5-N6 95°; C5-N6-O7-H16 175°; C4-C5-S8-C9 -110° | 8.91 |

C[S@](=O)/C(C[S@@](C)=O)=N/O

| conformer | shape | ΔE (kJ/mol) |
| --- | --- | --- |
| 1 | C1-S2-C4-C5 83°; S2-C4-C5-S6 115°; C4-C5-S6-C7 -48°; C4-N9-O10-H19 28°; hydrogen bond O10-H···O8 1.71 Å | 0.00 |
| 2 | C1-S2-C4-C5 92°; S2-C4-C5-S6 -98°; C4-C5-S6-C7 -54°; C4-N9-O10-H19 175° | 5.97 |
| 3 | C1-S2-C4-C5 98°; S2-C4-C5-S6 -83°; C4-C5-S6-C7 -174°; C4-N9-O10-H19 -180° | 13.27 |
| 4 | C1-S2-C4-C5 162°; S2-C4-C5-S6 -113°; C4-C5-S6-C7 89°; C4-N9-O10-H19 -179° | 13.33 |

C[S@](=O)/C(C[S@@](C)=O)=N\O

| conformer | shape | ΔE (kJ/mol) |
| --- | --- | --- |
| 1 | C1-S2-C4-C5 106°; S2-C4-C5-S6 -104°; C4-C5-S6-C7 -73°; C4-N9-O10-H19 -175° | 0.00 |
| 2 | C1-S2-C4-C5 109°; S2-C4-C5-S6 99°; C4-C5-S6-C7 -56°; C4-N9-O10-H19 -175° | 5.40 |
| 3 | C1-S2-C4-C5 105°; S2-C4-C5-S6 -78°; C4-C5-S6-C7 -177°; C4-N9-O10-H19 -178° | 5.67 |
| 4 | C1-S2-C4-C5 108°; S2-C4-C5-S6 82°; C4-C5-S6-C7 77°; C4-N9-O10-H19 -178° | 10.21 |